Calculated reaction energies (isolated molecules, 298.15 K, ±0.4 to 1.3 kcal/mol)

| reaction | ΔH (kcal/mol) | Gibbs energy of reaction (kcal/mol) |
| --- | --- | --- |
| CC(C)CC(C)S + methane (C) -> ethane (CC) + CC(C)CCS | 4.7 | 3.7 |
| CC(C)CC(C)S + chlorine (ClCl) -> CC(C)CC(S)CCl + hydrogen chloride (Cl) | -28.7 | -28.2 |
| CC(C)CC(C)S + methane (C) -> ethane (CC) + CCCC(C)S | 4.2 | 2.8 |
| CC(C)CC(C)S + chlorine (ClCl) -> CC(C)CC(C)(S)Cl + hydrogen chloride (Cl) | -28.4 | -27.4 |
| C=CS(=O)(=O)CCC + water (O) -> CCCS(=O)(=O)CCO | -12.8 | -1.4 |
| C=CS(=O)(=O)CCC + hydrogen chloride (Cl) -> CCCS(=O)(=O)CCCl | -16.4 | -5.4 |
| C=CS(=O)(=O)CCC + chlorine (ClCl) -> C=CS(=O)(=O)CCCCl + hydrogen chloride (Cl) | -28.3 | -27.3 |
| C=CS(=O)(=O)CCC + bromine (BrBr) -> CCCS(=O)(=O)C(Br)CBr | -24.7 | -13.0 |
| O=C(O)C(Br)Cc1ccc(F)cc1 + nitric acid (O[N+](=O)[O-]) -> O=C(O)C(Br)Cc1ccc(F)c([N+](=O)[O-])c1 + water (O) | -23.0 | -21.3 |
| O=C(O)C(Br)Cc1ccc(F)cc1 + chlorine (ClCl) -> O=C(O)C(Br)Cc1ccc(F)cc1Cl + hydrogen chloride (Cl) | -29.5 | -28.5 |
| O=C(O)C(Br)Cc1ccc(F)cc1 + chlorine (ClCl) -> O=C(O)C(Br)C(Cl)c1ccc(F)cc1 + hydrogen chloride (Cl) | -27.1 | -26.4 |
| O=C(O)C(Br)Cc1ccc(F)cc1 + methane (C) -> CCc1ccc(F)cc1 + O=C(O)CBr | 7.1 | 4.0 |
| COC(=O)COC(=S)CC(F)(F)F + water (O) -> methanol (CO) + O=C(O)COC(=S)CC(F)(F)F | 5.5 | 4.1 |
| COC(=O)COC(=S)CC(F)(F)F + methane (C) -> CCC(=S)OCC(=O)OC + fluoroform (FC(F)F) | 5.5 | 3.2 |
| COC(=O)COC(=S)CC(F)(F)F + methane (C) -> COC(=S)CC(F)(F)F + methyl acetate (COC(C)=O) | 1.1 | -2.2 |
| COC(=O)COC(=S)CC(F)(F)F + chlorine (ClCl) -> O=C(COC(=S)CC(F)(F)F)OCCl + hydrogen chloride (Cl) | -27.7 | -26.7 |
| CSCC(CCF)C(F)(F)F + methane (C) -> CCCF + CSCCC(F)(F)F | 3.0 | 0.0 |
| CSCC(CCF)C(F)(F)F + hydrogen peroxide (OO) -> CS(=O)CC(CCF)C(F)(F)F + water (O) | -51.8 | -49.9 |
| CSCC(CCF)C(F)(F)F + chlorine (ClCl) -> CSC(Cl)C(CCF)C(F)(F)F + hydrogen chloride (Cl) | -26.4 | -25.5 |
| CSCC(CCF)C(F)(F)F + methane (C) -> CC(CCF)C(F)(F)F + dimethyl sulfide (CSC) | 2.1 | 0.0 |
| O=C1NC(c2ccc([N+](=O)[O-])cc2)C1Br + ammonia (N) -> NC1C(=O)NC1c1ccc([N+](=O)[O-])cc1 + hydrogen bromide (Br) | 0.5 | 0.7 |
| O=C1NC(c2ccc([N+](=O)[O-])cc2)C1Br + nitric acid (O[N+](=O)[O-]) -> O=C1NC(c2ccc([N+](=O)[O-])cc2[N+](=O)[O-])C1Br + water (O) | -25.2 | -22.8 |
| O=C1NC(c2ccc([N+](=O)[O-])cc2)C1Br + hydrogen chloride (Cl) -> O=C1NC(c2ccc([N+](=O)[O-])cc2)C1Cl + hydrogen bromide (Br) | 2.3 | 2.1 |
| O=C1NC(c2ccc([N+](=O)[O-])cc2)C1Br + 3 hydrogen ([H][H]) -> Nc1ccc(C2NC(=O)C2Br)cc1 + 2 water (O) | -110.9 | -107.9 |
| CN(C=O)CC(F)F + chlorine (ClCl) -> CN(C=O)CC(F)(F)Cl + hydrogen chloride (Cl) | -28.6 | -27.6 |
| CN(C=O)CC(F)F + hydrogen peroxide (OO) -> CN(CC(F)F)C(=O)O + water (O) | -82.0 | -81.0 |
| CN(C=O)CC(F)F + chlorine (ClCl) -> CN(C=O)C(Cl)C(F)F + hydrogen chloride (Cl) | -26.3 | -25.4 |
| CN(C=O)CC(F)F + methane (C) -> CC(F)F + N,N-dimethylformamide (CN(C)C=O) | 2.1 | -0.3 |
| CC1NC2CCCC2(C)CCO1 + chlorine (ClCl) -> CC1NC2(Cl)CCCC2(C)CCO1 + hydrogen chloride (Cl) | -34.7 | -33.7 |
| CC1NC2CCCC2(C)CCO1 + chlorine (ClCl) -> CC1NC2CCC(Cl)C2(C)CCO1 + hydrogen chloride (Cl) | -32.6 | -31.6 |
| O=S(=O)(Nc1cccc(N=Nc2nn[nH]n2)c1)c1ccnnc1 + nitric acid (O[N+](=O)[O-]) -> O=[N+]([O-])c1cnncc1S(=O)(=O)Nc1cccc(N=Nc2nn[nH]n2)c1 + water (O) | -21.2 | -19.2 |
| O=S(=O)(Nc1cccc(N=Nc2nn[nH]n2)c1)c1ccnnc1 + chlorine (ClCl) -> O=S(=O)(Nc1ccc(Cl)c(N=Nc2nn[nH]n2)c1)c1ccnnc1 + hydrogen chloride (Cl) | -26.2 | -25.5 |
| O=S(=O)(Nc1cccc(N=Nc2nn[nH]n2)c1)c1ccnnc1 + nitric acid (O[N+](=O)[O-]) -> O=[N+]([O-])c1nnccc1S(=O)(=O)Nc1cccc(N=Nc2nn[nH]n2)c1 + water (O) | -23.1 | -21.1 |
| O=S(=O)(Nc1cccc(N=Nc2nn[nH]n2)c1)c1ccnnc1 + chlorine (ClCl) -> O=S(=O)(Nc1cccc(N=Nc2nn[nH]n2)c1)c1cnncc1Cl + hydrogen chloride (Cl) | -26.9 | -25.7 |
| O=Cc1cccnc1OC(F)(F)F + methane (C) -> formaldehyde (C=O) + Cc1cccnc1OC(F)(F)F | 8.8 | 7.4 |
| O=Cc1cccnc1OC(F)(F)F + hydroxylamine (NO) -> ON=Cc1cccnc1OC(F)(F)F + water (O) | -13.8 | -12.6 |
| O=Cc1cccnc1OC(F)(F)F + methylamine (CN) -> CN=Cc1cccnc1OC(F)(F)F + water (O) | -6.9 | -5.7 |
| O=Cc1cccnc1OC(F)(F)F + water (O) -> OC(O)c1cccnc1OC(F)(F)F | -4.7 | 6.7 |
| CC(N)CN + chlorine (ClCl) -> CC(N)(Cl)CN + hydrogen chloride (Cl) | -37.5 | -36.6 |
| CC(N)CN + methane (C) -> ethane (CC) + NCCN | 6.3 | 5.3 |
| CC(N)CN + methane (C) -> CC(C)N + methylamine (CN) | 5.6 | 3.5 |
| CC(N)CN + chlorine (ClCl) -> NCC(N)CCl + hydrogen chloride (Cl) | -28.8 | -28.3 |
| CC(C)C1CC(S(C)(=O)=O)CO1 + methane (C) -> CC1CC(S(C)(=O)=O)CO1 + propane (CCC) | 4.6 | 2.6 |
| CC(C)C1CC(S(C)(=O)=O)CO1 + chlorine (ClCl) -> CC(C)C1CC(S(C)(=O)=O)C(Cl)O1 + hydrogen chloride (Cl) | -32.6 | -32.0 |
| CC(C)C1CC(S(C)(=O)=O)CO1 + methane (C) -> ethane (CC) + CCC1CC(S(C)(=O)=O)CO1 | 4.4 | 3.3 |
| CC(C)C1CC(S(C)(=O)=O)CO1 + chlorine (ClCl) -> CC(C)C1(Cl)CC(S(C)(=O)=O)CO1 + hydrogen chloride (Cl) | -35.0 | -34.3 |